Calculated electron affinities of radicals (isolated molecules, 298.15 K, machine-learned potential, ±2 kJ/mol):

radical	anion	electron affinity (kJ/mol)
CSC1CN([N]C(C)=O)CCO1	CSC1CN([N-]C(C)=O)CCO1	210.7
[CH2]C(=O)NN1CCOC(SC)C1	[CH2-]C(=O)NN1CCOC(SC)C1	182.7
O=C([CH]O)NC[N+](=O)[O-]	O=C([CH-]O)NC[N+](=O)[O-]	156.9
[O]CC(=O)NC[N+](=O)[O-]	O=C(C[O-])NC[N+](=O)[O-]	294.6
O=C(CO)[N]C[N+](=O)[O-]	O=C(CO)[N-]C[N+](=O)[O-]	377.3